Conformers (computed, isolated molecules, atoms numbered as in the SMILES, hydrogens last, ±0.004 eV)

**O=C(Cc1ccccc1B(O)O)c1ccccc1**

| conformer | shape | ΔE (eV) |
| --- | --- | --- |
| 1 | O1-C2-C3-C4 77°; C2-C3-C4-C5 86°; C8-C9-B10-O11 41°; C9-B10-O11-H25 6°; C9-B10-O12-H26 3°; hydrogen bond O12-H···O1 1.80 Å | 0.000 |
| 2 | O1-C2-C3-C4 -8°; C2-C3-C4-C5 -119°; C8-C9-B10-O11 34°; C9-B10-O11-H25 10°; C9-B10-O12-H26 -179° | 0.033 |
| 3 | O1-C2-C3-C4 73°; C2-C3-C4-C5 108°; C8-C9-B10-O11 -39°; C9-B10-O11-H25 177°; C9-B10-O12-H26 177° | 0.218 |
| 4 | O1-C2-C3-C4 -110°; C2-C3-C4-C5 30°; C8-C9-B10-O11 -10°; C9-B10-O11-H25 178°; C9-B10-O12-H26 -179° | 0.218 |
| 5 | O1-C2-C3-C4 76°; C2-C3-C4-C5 107°; C8-C9-B10-O11 134°; C9-B10-O11-H25 176°; C9-B10-O12-H26 177° | 0.218 |

**O=C(OCS(=O)(=O)[C@@H]1N[C@@H]1F)c1cnsn1**

| conformer | shape | ΔE (eV) |
| --- | --- | --- |
| 1 | O1-C2-O3-C4 8°; C2-O3-C4-S5 101°; O3-C4-S5-O6 173°; C4-S5-C8-N9 126°; O1-C2-C12-C13 1°; hydrogen bond N9-H···O6 2.28 Å | 0.000 |
| 2 | O1-C2-O3-C4 1°; C2-O3-C4-S5 95°; O3-C4-S5-O6 174°; C4-S5-C8-N9 143°; O1-C2-C12-C13 -174° | 0.019 |
| 3 | O1-C2-O3-C4 -3°; C2-O3-C4-S5 -99°; O3-C4-S5-O6 -55°; C4-S5-C8-N9 -90°; O1-C2-C12-C13 0° | 0.043 |
| 4 | O1-C2-O3-C4 -5°; C2-O3-C4-S5 -95°; O3-C4-S5-O6 61°; C4-S5-C8-N9 147°; O1-C2-C12-C13 4° | 0.064 |
| 5 | O1-C2-O3-C4 8°; C2-O3-C4-S5 101°; O3-C4-S5-O6 -52°; C4-S5-C8-N9 126°; O1-C2-C12-C13 -179°; hydrogen bond N9-H···O7 2.27 Å | 0.080 |

**C=CO[C@@H](/C=C/C)NC(C)=O**

| conformer | shape | ΔE (eV) |
| --- | --- | --- |
| 1 | C1-C2-O3-C4 -1°; C2-O3-C4-C5 162°; O3-C4-C5-C6 137°; O3-C4-N8-C9 119°; C4-N8-C9-C10 -174° | 0.000 |
| 2 | C1-C2-O3-C4 -1°; C2-O3-C4-C5 163°; O3-C4-C5-C6 0°; O3-C4-N8-C9 121°; C4-N8-C9-C10 179° | 0.004 |
| 3 | C1-C2-O3-C4 167°; C2-O3-C4-C5 169°; O3-C4-C5-C6 144°; O3-C4-N8-C9 99°; C4-N8-C9-C10 -174° | 0.026 |
| 4 | C1-C2-O3-C4 -3°; C2-O3-C4-C5 81°; O3-C4-C5-C6 144°; O3-C4-N8-C9 89°; C4-N8-C9-C10 -171° | 0.082 |
| 5 | C1-C2-O3-C4 -11°; C2-O3-C4-C5 84°; O3-C4-C5-C6 7°; O3-C4-N8-C9 71°; C4-N8-C9-C10 16° | 0.087 |